## Proton affinities of CCc1cc(C(=O)O)cc(F)n1, computed (isolated molecules, 298.15 K, ±2 kJ/mol)

ion formed: atom | proton affinity (kJ/mol)
- CCc1cc(C(=O)O)cc(F)[nH+]1: N | 889.9
- CCc1cc(C(O)=[OH+])cc(F)n1: O | 781.6